**Electron affinities of radicals (computed, isolated molecules, 298.15 K, from a machine-learned potential, ±0.5 kcal/mol)**

radical: anion | electron affinity (kcal/mol)
O=C[C]1NC1C1CCC1: O=C[C-]1NC1C1CCC1 | 38.3
O=CC1[N]C1C1CCC1: O=CC1[N-]C1C1CCC1 | 42.4
O=C[C]1NC1Cl: O=C[C-]1NC1Cl | 47.9
O=C(O)[CH]C1NC1c1cccs1: O=C(O)[CH-]C1NC1c1cccs1 | 49.7
[O]C(=O)CC1NC1c1cccs1: O=C([O-])CC1NC1c1cccs1 | 84.1